**Deprotonation enthalpies (calculated, isolated molecules, 298.15 K, machine-learned potential, ±2 kJ/mol)**

O=[N+]([O-])Cn1cccn1:

| ion formed | atom | deprotonation enthalpy (kJ/mol) |
| --- | --- | --- |
| O=[N+]([O-])[CH-]n1cccn1 | C | 1435 |

O=[N+]([O-])c1[nH]ccc1F:

| ion formed | atom | deprotonation enthalpy (kJ/mol) |
| --- | --- | --- |
| O=[N+]([O-])c1[n-]ccc1F | N | 1388 |

O=[N+]([O-])c1[nH]ncc1C(O)c1ccccc1:

| ion formed | atom | deprotonation enthalpy (kJ/mol) |
| --- | --- | --- |
| O=[N+]([O-])c1[n-]ncc1C(O)c1ccccc1 | N | 1363 |
| O=[N+]([O-])c1[nH]ncc1C([O-])c1ccccc1 | O | 1487 |